Proton affinities, calculated (isolated molecules, 298.15 K, from a machine-learned potential, ±1.8 kJ/mol)

**CCCNCF**

| ion formed | atom | proton affinity (kJ/mol) |
| --- | --- | --- |
| CCC[NH2+]CF | N | 885 |

**CCCNCN**

| ion formed | atom | proton affinity (kJ/mol) |
| --- | --- | --- |
| CCC[NH2+]CN | N | 962 |
| CCCNC[NH3+] | N | 929 |

**CCCNCN(C)C**

| ion formed | atom | proton affinity (kJ/mol) |
| --- | --- | --- |
| CCCNC[NH+](C)C | N | 975 |
| CCC[NH2+]CN(C)C | N | 960 |

**CCCNCO**

| ion formed | atom | proton affinity (kJ/mol) |
| --- | --- | --- |
| CCC[NH2+]CO | N | 928 |

**CCCNCOC(C)=O**

| ion formed | atom | proton affinity (kJ/mol) |
| --- | --- | --- |
| CCC[NH2+]COC(C)=O | N | 930 |

**CCCNCSC**

| ion formed | atom | proton affinity (kJ/mol) |
| --- | --- | --- |
| CCC[NH2+]CSC | N | 938 |